**Calculated geometry and vibrations (gas phase, Å, at the energy minimum)**

CC[C@@H]1C[C@H](C(=O)O)CC[C@@H]1S(C)(=O)=O, C10H18O4S:

33
CC[C@@H]1C[C@H](C(=O)O)CC[C@@H]1S(C)(=O)=O
C -0.716 -1.491 0.624
O 0.807 0.722 3.986
O 2.287 -0.364 -0.234
O 1.519 -0.824 -2.546
C -1.026 1.096 -3.069
C -0.326 1.566 -1.801
C -0.088 1.370 0.702
H -1.749 0.728 -0.463
H 0.071 2.857 4.141
C 1.660 -2.794 -0.885
C -0.118 -0.863 1.878
H -1.806 -1.424 0.677
H 2.632 -2.988 -1.332
O -0.347 2.525 3.336
H -1.599 0.686 2.054
H -0.450 2.396 0.762
H 0.891 -3.357 -1.408
C -0.310 -0.773 -0.668
H -2.103 1.014 -2.912
H 0.753 1.593 -1.959
H -0.469 -1.395 2.761
H -0.852 -1.208 -1.510
C 0.068 1.247 3.196
H -0.645 0.130 -3.395
H 0.969 -0.939 1.869
H -0.634 2.590 -1.577
C -0.510 0.605 1.962
C -0.655 0.728 -0.566
H 1.001 1.403 0.645
H -0.862 1.801 -3.882
H 1.680 -3.024 0.176
S 1.408 -1.059 -1.133
H -0.482 -2.553 0.573

Frequencies (harmonic, cm-1): 33, 39, 55, 114, 128, 166, 174, 185, 212, 235, 244, 258, 283, 295, 342, 360, 397, 406, 417, 464, 490, 494, 547, 593, 597, 647, 723, 743, 763, 795, 814, 863, 894, 928, 946, 959, 965, 975, 1010, 1049, 1060, 1091, 1104, 1125, 1138, 1148, 1162, 1184, 1194, 1240, 1262, 1269, 1296, 1314, 1319, 1332, 1344, 1349, 1362, 1373, 1382, 1385, 1400, 1403, 1418, 1431, 1461, 1464, 1489, 1498, 1502, 1505, 1510, 1523, 1814, 2976, 3013, 3028, 3034, 3037, 3060, 3061, 3062, 3064, 3086, 3096, 3110, 3112, 3116, 3132, 3164, 3180, 3772
Zero-point energy: 176.6 kcal/mol
Entropy at 298.15 K (vibrations below 60 cm^-1 counted as 60): 518.9 J/(mol K)
Rotational constants (GHz): 0.836, 0.384, 0.314

C#CCCOCP(C)C, C7H13OP:

22
C#CCCOCP(C)C
H -2.423 1.049 2.921
C 3.292 0.235 -1.668
C 4.313 -0.117 -2.204
H -2.092 1.317 -0.318
H 0.973 -1.179 -1.546
H 1.776 -1.251 0.032
H -0.294 -1.874 1.051
H -1.108 -0.093 3.183
H 1.462 1.262 -1.671
O 0.036 -0.138 -0.027
H -3.223 0.115 -0.976
C 1.215 -0.600 -0.648
C -1.623 0.499 2.427
H -0.921 1.201 1.979
H -1.096 -1.798 -0.522
C -2.894 0.623 -0.070
H 2.260 1.186 -0.108
H 5.215 -0.413 -2.678
P -2.357 -0.618 1.170
C 2.045 0.618 -1.013
C -0.813 -1.202 0.355
H -3.742 1.177 0.330

Frequencies (harmonic, cm-1): 35, 57, 78, 114, 139, 148, 185, 196, 240, 257, 280, 337, 346, 430, 527, 646, 657, 682, 730, 760, 786, 802, 843, 915, 948, 961, 973, 1039, 1094, 1095, 1149, 1233, 1262, 1305, 1312, 1314, 1324, 1341, 1430, 1464, 1473, 1473, 1484, 1488, 1490, 1530, 2179, 2977, 2997, 3019, 3036, 3036, 3038, 3059, 3106, 3125, 3126, 3131, 3132, 3465
Zero-point energy: 115.5 kcal/mol
Entropy at 298.15 K (vibrations below 60 cm^-1 counted as 60): 457.1 J/(mol K)
Rotational constants (GHz): 3.814, 0.475, 0.471

CC(C)OC(=O)Cc1ccc(Cl)cc1, C11H13ClO2:

27
CC(C)OC(=O)Cc1ccc(Cl)cc1
H -2.369 1.856 0.889
H 1.934 -1.136 1.164
H 0.449 -1.146 2.135
C 0.339 3.665 0.002
H -1.167 3.936 1.501
O -0.146 -1.579 -0.444
C 0.448 -2.526 0.481
C 0.820 2.879 -1.035
H 1.713 3.176 -1.565
C -0.808 3.309 0.699
C 0.139 1.717 -1.375
H -1.483 -0.257 -2.044
H 0.512 1.096 -2.179
H 0.851 -3.875 -1.149
H 2.167 -2.750 -0.785
C 1.387 -3.371 -0.347
C -1.728 0.053 -1.031
C -1.479 2.145 0.346
H -2.805 0.175 -0.938
O -1.898 -1.306 0.948
Cl 1.185 5.112 0.434
H -0.359 -3.129 0.894
C -1.302 -1.021 -0.059
C 1.152 -1.767 1.585
H 1.857 -4.125 0.284
H 1.609 -2.469 2.282
C -1.016 1.339 -0.693

Frequencies (harmonic, cm-1): 13, 19, 35, 83, 98, 146, 180, 216, 238, 264, 298, 331, 361, 386, 414, 414, 433, 480, 507, 611, 642, 668, 713, 779, 826, 836, 841, 879, 912, 941, 958, 963, 970, 982, 1002, 1037, 1119, 1120, 1149, 1157, 1181, 1198, 1214, 1225, 1293, 1311, 1328, 1344, 1374, 1390, 1415, 1425, 1440, 1483, 1490, 1494, 1504, 1518, 1531, 1623, 1646, 1788, 3044, 3048, 3083, 3087, 3122, 3132, 3135, 3141, 3145, 3186, 3186, 3212, 3214
Zero-point energy: 137.2 kcal/mol
Entropy at 298.15 K (vibrations below 60 cm^-1 counted as 60): 495.8 J/(mol K)
Rotational constants (GHz): 1.164, 0.280, 0.260

FCC1=C[C@@H]2CC[C@H]1C2, C8H11F:

20
FCC1=C[C@@H]2CC[C@H]1C2
H 1.563 1.543 0.976
H -0.498 2.067 -1.224
H -0.689 -1.297 -2.783
C 0.851 0.823 1.374
C 1.110 -0.621 0.870
H 1.957 -0.689 0.192
C -0.507 1.165 -0.628
H -2.253 -0.326 0.693
H -0.363 -2.042 -0.032
C -0.285 -0.083 -1.065
C -0.596 1.110 0.880
H -0.027 0.315 -3.146
C -1.233 -0.276 1.070
C 0.003 -0.523 -2.450
C -0.221 -0.981 0.153
H -1.192 -0.627 2.102
H -1.080 1.952 1.365
F 1.282 -1.083 -2.513
H 1.284 -1.301 1.703
H 0.893 0.873 2.462

Frequencies (harmonic, cm-1): 71, 113, 229, 290, 362, 416, 472, 536, 697, 722, 798, 825, 844, 855, 887, 897, 941, 955, 969, 978, 1013, 1031, 1047, 1064, 1137, 1148, 1172, 1198, 1239, 1243, 1251, 1282, 1288, 1315, 1318, 1336, 1380, 1404, 1494, 1496, 1514, 1519, 1675, 3052, 3052, 3057, 3069, 3109, 3109, 3116, 3119, 3125, 3129, 3200
Zero-point energy: 109.4 kcal/mol
Entropy at 298.15 K (vibrations below 60 cm^-1 counted as 60): 359.6 J/(mol K)
Rotational constants (GHz): 3.105, 1.308, 1.199

CCO[C@@]1(OC)CSCO[C@H]1CC, C9H18O3S:

31
CCO[C@@]1(OC)CSCO[C@H]1CC
H -0.121 -1.206 1.749
H 3.510 -0.172 1.611
O -2.246 0.143 -0.478
H 0.466 -1.786 -1.266
H -1.106 0.850 1.000
O 1.265 0.151 0.315
H -0.864 -2.139 0.478
H -2.396 -0.586 2.630
H 2.540 1.136 -0.980
C -1.057 0.018 0.297
H 0.504 2.578 0.485
H 4.522 0.763 0.504
H -2.176 -2.335 2.589
C -2.254 -1.443 1.970
C -2.408 -0.868 -1.437
S -1.175 -0.813 -2.759
C 0.288 -0.804 -1.699
H -2.404 -1.855 -0.973
H 1.122 -0.549 -2.350
H 3.207 1.552 1.386
H -3.370 -0.703 -1.914
H 2.867 -0.591 -0.764
H -3.148 -1.532 1.355
C 3.508 0.636 0.883
H -1.139 2.702 -0.204
C -0.077 2.610 -0.438
C 0.183 0.238 -0.588
H 0.231 3.470 -1.025
C -1.005 -1.267 1.119
O 0.171 1.473 -1.246
C 2.562 0.325 -0.251

Frequencies (harmonic, cm-1): 50, 82, 87, 92, 117, 122, 151, 204, 211, 230, 256, 269, 301, 309, 340, 348, 364, 397, 455, 497, 560, 568, 686, 735, 761, 802, 811, 829, 871, 890, 932, 964, 981, 1034, 1049, 1068, 1081, 1107, 1133, 1139, 1157, 1167, 1183, 1191, 1216, 1220, 1276, 1286, 1306, 1310, 1319, 1340, 1351, 1387, 1402, 1410, 1420, 1430, 1468, 1472, 1481, 1493, 1504, 1506, 1508, 1510, 1519, 1525, 1537, 3020, 3024, 3040, 3041, 3048, 3058, 3071, 3076, 3083, 3096, 3106, 3118, 3128, 3129, 3132, 3132, 3133, 3142
Zero-point energy: 169.2 kcal/mol
Entropy at 298.15 K (vibrations below 60 cm^-1 counted as 60): 502.9 J/(mol K)
Rotational constants (GHz): 0.891, 0.562, 0.464

C#C[C@@H]1C(=O)NC(=O)[C@H]1C(=O)OC, C8H7NO4:

20
C#C[C@@H]1C(=O)NC(=O)[C@H]1C(=O)OC
N -0.886 2.383 -0.253
O 2.047 -0.893 0.127
H 3.829 -1.764 0.484
H -1.601 -0.168 0.943
C 0.051 0.241 -0.361
O 1.411 2.279 -0.254
C 0.894 -0.496 0.655
H 2.483 -2.431 1.453
H -3.180 -2.287 -2.356
C -1.990 1.547 -0.227
C -1.455 0.117 -0.103
H 3.171 -0.851 1.871
C 0.336 1.743 -0.277
O 0.560 -0.674 1.798
C -2.687 -1.602 -1.713
O -3.134 1.903 -0.257
H -0.968 3.387 -0.247
C 2.940 -1.529 1.056
H 0.321 -0.084 -1.364
C -2.143 -0.822 -0.974

Frequencies (harmonic, cm-1): 31, 43, 90, 121, 128, 130, 150, 212, 241, 291, 355, 375, 425, 466, 518, 604, 628, 648, 661, 662, 671, 706, 735, 803, 891, 944, 974, 1014, 1051, 1121, 1185, 1191, 1201, 1221, 1244, 1267, 1328, 1357, 1380, 1392, 1481, 1498, 1506, 1795, 1815, 1857, 2189, 3048, 3072, 3107, 3158, 3191, 3463, 3621
Zero-point energy: 90.4 kcal/mol
Entropy at 298.15 K (vibrations below 60 cm^-1 counted as 60): 463.1 J/(mol K)
Rotational constants (GHz): 1.215, 0.616, 0.470